Calculated bond dissociation enthalpy by substituent (gas phase, 298.15 K, ±0.5 kcal/mol)

substituent: molecule; product; bond dissociation enthalpy (kcal/mol)
phenyl: C=CCCCCc1ccccc1; [CH2]CCC=C + [CH2]c1ccccc1; 77.4
methylthio: C=CCCCCSC; [CH2]CCC=C + [CH2]SC; 81.7
carbamoyl: C=CCCCCC(N)=O; [CH2]CCC=C + [CH2]C(N)=O; 86.5
hydroxymethyl: C=CCCCCCO; [CH2]CCC=C + [CH2]CO; 89.1
dimethoxyphosphoryl: C=CCCCCP(=O)(OC)OC; [CH2]CCC=C + [CH2]P(=O)(OC)OC; 89.9